## Computed electron affinities of radicals (isolated molecules, 298.15 K, ±0.02 eV)

| radical | anion | electron affinity (eV) |
| --- | --- | --- |
| [CH2]C(=O)NCCCOC | [CH2-]C(=O)NCCCOC | 1.545 |
| COCCCCc1ccc([NH])cc1 | COCCCCc1ccc([NH-])cc1 | 1.652 |
| COCCC[N]C(C)=O | COCCC[N-]C(C)=O | 2.700 |